Molecules relaxed and distorted: calculated positions (Å); atoms in the order of the SMILES, hydrogens last

## CC(C)(C)C(=O)/C=C\[C@@H](O)[SiH3]

Relaxed:
atom x y z
C1 -1.319 1.680 1.670
C2 -0.236 1.687 0.586
C3 -0.541 2.775 -0.436
C4 1.135 1.954 1.218
C5 -0.210 0.328 -0.109
O6 -0.341 0.254 -1.323
C7 0.030 -0.855 0.743
C8 0.004 -2.153 0.383
C9 -0.315 -2.809 -0.915
O10 -1.297 -2.197 -1.726
Si11 1.296 -3.058 -1.907
H12 -2.297 1.457 1.244
H13 -1.113 0.951 2.453
H14 -1.367 2.665 2.134
H15 0.212 2.797 -1.221
H16 -0.557 3.746 0.061
H17 -1.507 2.610 -0.909
H18 1.921 1.939 0.463
H19 1.129 2.940 1.683
H20 1.385 1.225 1.988
H21 0.294 -0.644 1.769
H22 0.304 -2.856 1.155
H23 -0.696 -3.807 -0.686
H24 -1.027 -1.270 -1.832
H25 1.800 -1.737 -2.323
H26 0.998 -3.889 -3.086
H27 2.313 -3.735 -1.075

0.542 eV higher:
atom x y z
C1 -1.276 1.654 1.659
C2 -0.264 1.714 0.536
C3 -0.586 2.773 -0.451
C4 1.150 1.974 1.193
C5 -0.234 0.325 -0.139
O6 -0.357 0.264 -1.297
C7 0.015 -0.869 0.732
C8 -0.017 -2.158 0.362
C9 -0.335 -2.797 -0.882
O10 -1.282 -2.213 -1.733
Si11 1.291 -3.049 -1.910
H12 -2.307 1.435 1.218
H13 -1.129 0.918 2.458
H14 -1.374 2.653 2.123
H15 0.195 2.796 -1.248
H16 -0.594 3.757 0.018
H17 -1.498 2.630 -0.913
H18 1.904 1.941 0.438
H19 1.129 2.958 1.716
H20 1.388 1.233 1.971
H21 0.295 -0.644 1.795
H22 0.305 -2.882 1.172
H23 -0.688 -3.824 -0.696
H24 -1.033 -1.262 -1.809
H25 1.819 -1.759 -2.344
H26 1.004 -3.878 -3.048
H27 2.336 -3.720 -1.093

## CC#C[C@@H](O)CC(=O)CF

0.355 eV higher:
atom x y z
C1 3.369 0.374 0.934
C2 1.946 0.471 1.043
C3 0.742 0.589 1.123
C4 -0.716 0.689 1.180
O5 -1.170 1.988 0.868
C6 -1.415 -0.383 0.343
C7 -1.154 -0.172 -1.111
O8 -0.688 0.805 -1.635
C9 -1.521 -1.326 -2.078
F10 -2.166 -2.391 -1.371
H11 3.840 0.903 1.768
H12 3.778 0.807 -0.022
H13 3.707 -0.644 0.946
H14 -1.027 0.517 2.263
H15 -0.912 2.153 -0.007
H16 -1.082 -1.363 0.569
H17 -2.496 -0.353 0.502
H18 -2.240 -0.902 -2.823
H19 -0.669 -1.645 -2.538

Relaxed:
atom x y z
C1 3.387 0.374 0.937
C2 1.935 0.468 1.041
C3 0.735 0.566 1.125
C4 -0.730 0.674 1.208
O5 -1.199 1.971 0.897
C6 -1.403 -0.389 0.341
C7 -1.164 -0.189 -1.131
O8 -0.678 0.813 -1.608
C9 -1.570 -1.301 -2.077
F10 -2.180 -2.346 -1.413
H11 3.867 0.918 1.747
H12 3.730 0.794 -0.007
H13 3.710 -0.664 0.984
H14 -1.027 0.500 2.241
H15 -0.916 2.143 -0.008
H16 -1.072 -1.390 0.621
H17 -2.484 -0.364 0.501
H18 -2.262 -0.902 -2.816
H19 -0.679 -1.675 -2.579

## CP(C)[C@@H](O)Cl

1.619 eV higher:
atom x y z
C1 -1.233 -0.836 0.737
P2 -0.536 0.656 0.146
C3 -0.596 -0.011 -1.564
C4 1.280 0.389 0.433
O5 2.051 1.276 -0.300
Cl6 1.600 0.552 2.209
H7 -1.113 -0.620 2.128
H8 -2.262 -0.885 0.813
H9 -0.694 -1.713 0.791
H10 -0.070 0.662 -2.238
H11 -0.153 -1.006 -1.633
H12 -1.636 -0.067 -1.882
H13 1.612 -0.614 0.172
H14 1.721 2.165 -0.134

Relaxed:
atom x y z
C1 -1.205 -0.786 1.058
P2 -0.536 0.656 0.146
C3 -0.596 -0.011 -1.564
C4 1.280 0.389 0.433
O5 2.051 1.276 -0.300
Cl6 1.600 0.552 2.209
H7 -1.113 -0.620 2.128
H8 -2.262 -0.885 0.813
H9 -0.694 -1.713 0.791
H10 -0.070 0.662 -2.238
H11 -0.153 -1.006 -1.633
H12 -1.636 -0.067 -1.882
H13 1.612 -0.614 0.172
H14 1.721 2.165 -0.134